**Computed heats of reaction (isolated molecules, 298.15 K, from a machine-learned potential, ±0.9 kcal/mol)**

reaction: ΔH (kcal/mol) | Gibbs energy of reaction (kcal/mol) | log10 K
- O=[N+]([O-])c1cc2cccc(Br)c2[nH]1 + O[N+](=O)[O-] → O=[N+]([O-])c1[nH]c2c(Br)cccc2c1[N+](=O)[O-] + O: -18.4 | -17.1 | 12.5
- O=[N+]([O-])c1cc2cccc(CO)c2[nH]1 + ClCl → O=[N+]([O-])c1[nH]c2c(CO)cccc2c1Cl + Cl: -24.2 | -23.8 | 17.4
- O=[N+]([O-])c1cc2cccc(S)c2[nH]1 + ClCl → O=[N+]([O-])c1cc2c(Cl)ccc(S)c2[nH]1 + Cl: -29.1 | -28.6 | 20.9
- O=[N+]([O-])c1cccc2cc(-c3ccccc3)[nH]c12 + 3 [H][H] → Nc1cccc2cc(-c3ccccc3)[nH]c12 + 2 O: -104.1 | -101.6 | 74.4